Conformers (calculated, isolated molecules, atoms numbered as in the SMILES, hydrogens last, ±0.4 kJ/mol):

O=CC/C=C\Cc1ccccc1:

conformer  shape                                                                   ΔE (kJ/mol)
1          O1-C2-C3-C4 115°; C2-C3-C4-C5 -81°; C4-C5-C6-C7 123°; C5-C6-C7-C8 81°   0.0
2          O1-C2-C3-C4 116°; C2-C3-C4-C5 -92°; C4-C5-C6-C7 118°; C5-C6-C7-C8 -90°  0.1
3          O1-C2-C3-C4 -7°; C2-C3-C4-C5 104°; C4-C5-C6-C7 -112°; C5-C6-C7-C8 49°   0.7
4          O1-C2-C3-C4 7°; C2-C3-C4-C5 -110°; C4-C5-C6-C7 108°; C5-C6-C7-C8 -42°   0.8
5          O1-C2-C3-C4 116°; C2-C3-C4-C5 101°; C4-C5-C6-C7 -70°; C5-C6-C7-C8 128°  1.9

CC(=O)C[C@@H](CC(=O)O)c1ccccc1:

conformer  shape                                                                                        ΔE (kJ/mol)
1          C1-C2-C4-C5 -108°; C2-C4-C5-C6 -69°; C4-C5-C6-C7 -71°; C5-C6-C7-O8 -2°; C6-C7-O9-H24 180°    0.0
2          C1-C2-C4-C5 162°; C2-C4-C5-C6 168°; C4-C5-C6-C7 -68°; C5-C6-C7-O8 -6°; C6-C7-O9-H24 178°     0.6
3          C1-C2-C4-C5 -177°; C2-C4-C5-C6 69°; C4-C5-C6-C7 -171°; C5-C6-C7-O8 22°; C6-C7-O9-H24 -178°   0.7
4          C1-C2-C4-C5 -49°; C2-C4-C5-C6 -178°; C4-C5-C6-C7 -67°; C5-C6-C7-O8 -14°; C6-C7-O9-H24 178°   2.0
5          C1-C2-C4-C5 -48°; C2-C4-C5-C6 -176°; C4-C5-C6-C7 -168°; C5-C6-C7-O8 31°; C6-C7-O9-H24 -178°  2.9

COC/C(C)=C\C(C)C:

conformer  shape                                                  ΔE (kJ/mol)
1          C1-O2-C3-C4 -70°; O2-C3-C4-C5 -62°; C4-C6-C7-C8 -122°  0.0
2          C1-O2-C3-C4 -174°; O2-C3-C4-C5 61°; C4-C6-C7-C8 -117°  2.4
3          C1-O2-C3-C4 -178°; O2-C3-C4-C5 63°; C4-C6-C7-C8 -117°  2.4
4          C1-O2-C3-C4 -64°; O2-C3-C4-C5 118°; C4-C6-C7-C8 -131°  4.3

NC[C@@]1(O[C@H]2CCCNC2)CCCN1:

conformer  shape                                                                                          ΔE (kJ/mol)
1          H15-N1-C2-C3 60°; N1-C2-C3-O4 -63°; C2-C3-O4-C5 -170°; C3-O4-C5-C6 140°; O4 on C5 equatorial   0.0
2          H15-N1-C2-C3 59°; N1-C2-C3-O4 66°; C2-C3-O4-C5 -177°; C3-O4-C5-C6 120°; O4 on C5 equatorial    1.1
3          H15-N1-C2-C3 -56°; N1-C2-C3-O4 176°; C2-C3-O4-C5 -176°; C3-O4-C5-C6 109°; O4 on C5 equatorial  4.7
4          H15-N1-C2-C3 -74°; N1-C2-C3-O4 -73°; C2-C3-O4-C5 71°; C3-O4-C5-C6 125°; O4 on C5 equatorial    6.3
5          H15-N1-C2-C3 173°; N1-C2-C3-O4 179°; C2-C3-O4-C5 65°; C3-O4-C5-C6 125°; O4 on C5 equatorial    15.4